# Computed conformers of CC[C@H](C)N[C@]1([Si](C)(C)CCCO)CC[C@H](Oc2ccnnc2)O1 (gas phase, atoms numbered as in the SMILES, hydrogens last, from a machine-learned potential, ±0.1 kcal/mol)

conformer: shape | ΔE (kcal/mol)
1: C1-C2-C3-C4 -63°; C2-C3-N5-C6 -68°; C3-N5-C6-Si7 -49°; N5-C6-Si7-C8 -165°; C6-Si7-C10-C11 -37° | 0.00
2: C1-C2-C3-C4 71°; C2-C3-N5-C6 -83°; C3-N5-C6-Si7 -159°; N5-C6-Si7-C8 -174°; C6-Si7-C10-C11 -47° | 0.77
3: C1-C2-C3-C4 -174°; C2-C3-N5-C6 -137°; C3-N5-C6-Si7 -176°; N5-C6-Si7-C8 -71°; C6-Si7-C10-C11 -105° | 1.12
4: C1-C2-C3-C4 -65°; C2-C3-N5-C6 -69°; C3-N5-C6-Si7 -50°; N5-C6-Si7-C8 -163°; C6-Si7-C10-C11 149° | 1.13
5: C1-C2-C3-C4 -169°; C2-C3-N5-C6 -132°; C3-N5-C6-Si7 -171°; N5-C6-Si7-C8 61°; C6-Si7-C10-C11 81° | 1.60